**Electron affinities of radicals, calculated (gas phase, 298.15 K, ±0.02 eV)**

radical	anion	electron affinity (eV)
CSC1CCC[C](C=O)C1	CSC1CCC[C-](C=O)C1	1.834